Computed positions (Å), relaxed molecules. Atoms in no particular order

| atom | x (Å) | y (Å) | z (Å) |
| --- | --- | --- | --- |
| C1 | -0.916 | -0.824 | -0.776 |
| C2 | -0.276 | 1.960 | 0.462 |
| C3 | -1.502 | 2.750 | 0.106 |
| H4 | 1.098 | 3.298 | -0.414 |
| H5 | -2.135 | 2.207 | -0.599 |
| C6 | 2.764 | -1.695 | -0.892 |
| H7 | -2.391 | 0.152 | 0.391 |
| H8 | 1.654 | 0.045 | -1.708 |
| H9 | -0.853 | 0.019 | -1.466 |
| H10 | 3.770 | -1.446 | -1.191 |
| C11 | -1.419 | -0.306 | 0.577 |
| H12 | -0.939 | 0.942 | 2.215 |
| H13 | -1.234 | 3.702 | -0.347 |
| C14 | -0.488 | 0.694 | 1.249 |
| H15 | -0.868 | -1.763 | 1.752 |
| O16 | -1.874 | -1.721 | -1.304 |
| C17 | 1.623 | -0.894 | -1.175 |
| C18 | 0.948 | 2.372 | 0.125 |
| C19 | 0.458 | -1.430 | -0.703 |
| H20 | -2.108 | 2.943 | 0.992 |
| H21 | 3.099 | -3.620 | 0.120 |
| H22 | 0.475 | 0.216 | 1.444 |
| S23 | 0.758 | -2.935 | 0.085 |
| H24 | -2.211 | -2.228 | -0.557 |
| H25 | 1.825 | 1.797 | 0.388 |
| C26 | 2.444 | -2.831 | -0.206 |
| O27 | -1.703 | -1.406 | 1.435 |

Bonds of each atom but hydrogen, with their lengths:
C1: H9 1.091, C11 1.534, O16 1.415, C19 1.503
C2: C3 1.501, C14 1.506, C18 1.335
C3: C2 1.501, H5 1.092, H13 1.088, H20 1.091
C6: H10 1.079, C17 1.423, C26 1.365
C11: C1 1.534, H7 1.090, C14 1.523, O27 1.424
C14: C2 1.506, C11 1.523, H12 1.095, H22 1.093
O16: C1 1.415, H24 0.964
C17: C6 1.423, H8 1.080, C19 1.366
C18: C2 1.335, H4 1.082, H25 1.081
C19: C1 1.503, C17 1.366, S23 1.725
S23: C19 1.725, C26 1.714
C26: C6 1.365, H21 1.076, S23 1.714
O27: C11 1.424, H15 0.962

Double bond: C2=C18
Aromatic bonds: C6:C17, C6:C26, C17:C19, C19:S23, S23:C26

SMILES: C=C(C)C[C@H](O)[C@H](O)c1cccs1

Atoms in the order of the SMILES: C18, C2, C3, C14, C11, O27, C1, O16, C19, C17, C6, C26, S23


| atom | x (Å) | y (Å) | z (Å) |
| --- | --- | --- | --- |
| H1 | 1.884 | 0.611 | -0.842 |
| H2 | -3.060 | 0.771 | 0.183 |
| C3 | 1.203 | -1.293 | -0.090 |
| H4 | 1.565 | 0.595 | 0.875 |
| H5 | 0.505 | -1.660 | 0.665 |
| H6 | 0.871 | 0.137 | -2.574 |
| H7 | 3.301 | -1.509 | -0.579 |
| H8 | 2.964 | -1.518 | 1.149 |
| H9 | 0.835 | -1.658 | -1.050 |
| H10 | -2.794 | 2.477 | -0.197 |
| C11 | 1.191 | 0.235 | -0.086 |
| P12 | -0.970 | 1.620 | 1.131 |
| C13 | -0.203 | 0.323 | -2.642 |
| C14 | -2.708 | 1.723 | 0.581 |
| H15 | -0.700 | -0.610 | -2.908 |
| H16 | -0.386 | 1.026 | -3.451 |
| H17 | -0.076 | -0.142 | 2.571 |
| C18 | -0.191 | 0.813 | -0.322 |
| C19 | -1.074 | 0.172 | 2.266 |
| C20 | 2.594 | -1.849 | 0.178 |
| H21 | 2.593 | -2.938 | 0.172 |
| H22 | -1.614 | 0.476 | 3.162 |
| N23 | -0.817 | 0.847 | -1.434 |
| H24 | -1.593 | -0.672 | 1.810 |
| H25 | -3.321 | 2.023 | 1.431 |

Bonds of each atom but hydrogen, with their lengths:
C3: H5 1.092, H9 1.091, C11 1.528, C20 1.522
C11: H1 1.092, C3 1.528, H4 1.092, C18 1.516
P12: C14 1.826, C18 1.836, C19 1.843
C13: H6 1.092, H15 1.090, H16 1.087, N23 1.453
C14: H2 1.090, H10 1.087, P12 1.826, H25 1.090
C18: C11 1.516, P12 1.836, N23 1.277
C19: P12 1.843, H17 1.090, H22 1.089, H24 1.091
C20: C3 1.522, H7 1.090, H8 1.091, H21 1.089
N23: C13 1.453, C18 1.277

Double bond: C18=N23

SMILES: CCC/C(=N\C)P(C)C

Atoms in the order of the SMILES: C20, C3, C11, C18, N23, C13, P12, C14, C19


| atom | x (Å) | y (Å) | z (Å) |
| --- | --- | --- | --- |
| C1 | 1.783 | 1.032 | -0.141 |
| C2 | -0.597 | -0.765 | -0.088 |
| H3 | -1.566 | 0.882 | -0.829 |
| N4 | -0.790 | 0.286 | -1.077 |
| O5 | 2.303 | 1.700 | -0.947 |
| N6 | 1.422 | 0.338 | 0.782 |
| H7 | -1.525 | -1.235 | 0.254 |
| H8 | -0.477 | 0.585 | 1.584 |
| H9 | 0.024 | -1.542 | -0.533 |
| H10 | -0.979 | -0.096 | -1.991 |
| C11 | 0.127 | -0.200 | 1.122 |
| H12 | 0.272 | -0.981 | 1.865 |

Bonds of each atom but hydrogen, with their lengths:
C1: O5 1.169, N6 1.210
C2: N4 1.456, H7 1.095, H9 1.090, C11 1.519
N4: C2 1.456, H3 1.009, H10 1.008
O5: C1 1.169
N6: C1 1.210, C11 1.443
C11: C2 1.519, N6 1.443, H8 1.093, H12 1.088

Double bonds: C1=O5, C1=N6

SMILES: NCCN=C=O

Atoms in the order of the SMILES: N4, C2, C11, N6, C1, O5


| atom | x (Å) | y (Å) | z (Å) |
| --- | --- | --- | --- |
| C1 | 1.701 | 0.475 | 0.560 |
| H2 | -1.995 | 3.660 | -0.091 |
| H3 | 0.862 | -4.391 | 1.253 |
| C4 | 0.457 | 1.510 | -1.382 |
| H5 | 0.355 | 3.277 | -0.119 |
| C6 | 0.716 | 0.365 | -0.427 |
| S7 | -4.220 | 2.778 | -1.357 |
| H8 | 2.694 | -0.489 | 2.208 |
| C9 | 1.933 | -0.562 | 1.445 |
| H10 | -0.329 | -3.705 | 2.384 |
| C11 | -0.287 | 2.604 | -0.676 |
| H12 | -0.803 | -0.893 | -1.251 |
| O13 | -2.403 | 0.944 | -1.910 |
| C14 | 0.732 | -3.893 | 2.214 |
| H15 | 1.119 | -4.527 | 3.005 |
| C16 | 1.175 | -1.733 | 1.365 |
| C17 | -2.607 | 2.005 | -1.368 |
| H18 | -0.404 | -2.751 | 0.305 |
| H19 | 2.297 | 1.376 | 0.619 |
| H20 | -0.124 | 1.144 | -2.226 |
| H21 | -4.790 | 1.790 | -2.054 |
| O22 | 1.668 | 2.119 | -1.822 |
| O23 | 1.480 | -2.694 | 2.276 |
| C24 | -0.031 | -0.802 | -0.498 |
| C25 | 0.190 | -1.854 | 0.391 |
| C26 | -1.607 | 2.821 | -0.653 |
| H27 | 2.222 | 1.426 | -2.190 |

Bonds of each atom but hydrogen, with their lengths:
C1: C6 1.399, C9 1.383, H19 1.082
C4: C6 1.513, C11 1.500, H20 1.088, O22 1.425
C6: C1 1.399, C4 1.513, C24 1.387
S7: C17 1.789, H21 1.337
C9: C1 1.383, H8 1.080, C16 1.397
C11: C4 1.500, H5 1.084, C26 1.338
O13: C17 1.209
C14: H3 1.090, H10 1.091, H15 1.085, O23 1.415
C16: C9 1.397, O23 1.359, C25 1.391
C17: S7 1.789, O13 1.209, C26 1.475
O22: C4 1.425, H27 0.961
O23: C14 1.415, C16 1.359
C24: C6 1.387, H12 1.082, C25 1.395
C25: C16 1.391, H18 1.079, C24 1.395
C26: H2 1.082, C11 1.338, C17 1.475

Double bonds: C11=C26, O13=C17
Aromatic bonds: C1:C6, C1:C9, C6:C24, C9:C16, C16:C25, C24:C25

SMILES: COc1ccc([C@H](O)/C=C\C(=O)S)cc1

Atoms in the order of the SMILES: C14, O23, C16, C9, C1, C6, C4, O22, C11, C26, C17, O13, S7, C24, C25


| atom | x (Å) | y (Å) | z (Å) |
| --- | --- | --- | --- |
| H1 | -1.641 | -0.161 | -0.553 |
| C2 | -1.508 | 1.886 | 0.195 |
| N3 | -0.656 | -2.860 | -1.184 |
| F4 | -1.959 | 2.474 | -0.920 |
| C5 | 2.185 | -1.381 | 0.182 |
| C6 | 0.318 | 0.216 | 0.173 |
| C7 | 0.906 | -1.092 | -0.102 |
| F8 | -0.612 | 2.708 | 0.746 |
| H9 | 0.975 | 0.947 | 0.625 |
| C10 | -0.947 | 0.536 | -0.101 |
| C11 | 0.060 | -2.089 | -0.701 |
| F12 | -2.544 | 1.802 | 1.037 |
| H13 | 2.602 | -2.353 | -0.027 |
| H14 | 2.821 | -0.632 | 0.632 |

Bonds of each atom but hydrogen, with their lengths:
C2: F4 1.339, F8 1.335, C10 1.492, F12 1.338
N3: C11 1.158
F4: C2 1.339
C5: C7 1.342, H13 1.078, H14 1.081
C6: C7 1.460, H9 1.082, C10 1.333
C7: C5 1.342, C6 1.460, C11 1.438
F8: C2 1.335
C10: H1 1.082, C2 1.492, C6 1.333
C11: N3 1.158, C7 1.438
F12: C2 1.338

Double bonds: C5=C7, C6=C10
Triple bond: N3#C11

SMILES: C=C(C#N)/C=C/C(F)(F)F

Atoms in the order of the SMILES: C5, C7, C11, N3, C6, C10, C2, F8, F12, F4


| atom | x (Å) | y (Å) | z (Å) |
| --- | --- | --- | --- |
| O1 | 2.616 | -0.558 | -2.584 |
| H2 | -4.391 | -0.311 | 0.524 |
| H3 | -2.354 | -1.712 | 0.454 |
| C4 | -1.076 | -0.139 | 1.193 |
| C5 | -2.285 | 1.889 | 1.627 |
| H6 | 0.013 | -1.963 | 1.446 |
| H7 | -2.310 | 2.918 | 1.960 |
| H8 | 0.401 | 1.087 | -0.669 |
| C9 | -1.086 | 1.185 | 1.620 |
| C10 | 1.210 | 0.367 | -0.813 |
| H11 | 3.419 | -0.136 | -2.269 |
| H12 | 0.682 | -0.026 | -2.862 |
| C13 | 1.541 | 0.333 | -2.296 |
| O14 | 1.885 | -1.874 | -0.220 |
| H15 | 1.784 | 1.341 | -2.635 |
| N16 | -3.454 | 1.372 | 1.242 |
| H17 | 2.787 | 0.038 | 0.236 |
| C18 | 0.766 | -0.998 | -0.286 |
| C19 | -2.293 | -0.685 | 0.790 |
| H20 | 0.004 | -1.400 | -0.965 |
| C21 | -3.438 | 0.100 | 0.831 |
| H22 | 0.945 | -0.508 | 1.787 |
| H23 | 2.278 | -1.881 | -1.102 |
| O24 | 2.334 | 0.829 | -0.079 |
| H25 | -0.172 | 1.665 | 1.942 |
| C26 | 0.193 | -0.936 | 1.125 |

Bonds of each atom but hydrogen, with their lengths:
O1: H11 0.960, C13 1.426
C4: C9 1.391, C19 1.393, C26 1.500
C5: H7 1.082, C9 1.390, N16 1.335
C9: C4 1.391, C5 1.390, H25 1.081
C10: H8 1.093, C13 1.520, C18 1.529, O24 1.420
C13: O1 1.426, C10 1.520, H12 1.090, H15 1.091
O14: C18 1.423, H23 0.966
N16: C5 1.335, C21 1.337
C18: C10 1.529, O14 1.423, H20 1.097, C26 1.524
C19: H3 1.082, C4 1.393, C21 1.389
C21: H2 1.082, N16 1.337, C19 1.389
O24: C10 1.420, H17 0.964
C26: C4 1.500, H6 1.091, C18 1.524, H22 1.089

Aromatic bonds: C4:C9, C4:C19, C5:C9, C5:N16, N16:C21, C19:C21

SMILES: OC[C@H](O)[C@@H](O)Cc1ccncc1

Atoms in the order of the SMILES: O1, C13, C10, O24, C18, O14, C26, C4, C19, C21, N16, C5, C9


| atom | x (Å) | y (Å) | z (Å) |
| --- | --- | --- | --- |
| C1 | 2.075 | -0.578 | -3.521 |
| H2 | 0.219 | -1.673 | -3.426 |
| H3 | -3.692 | -1.803 | 1.239 |
| C4 | 2.864 | 0.406 | -2.927 |
| H5 | -1.737 | 2.028 | 1.441 |
| C6 | -2.786 | -0.468 | -0.113 |
| C7 | -0.655 | -0.486 | 1.059 |
| H8 | 3.012 | 1.806 | -1.312 |
| N9 | -2.851 | -1.314 | 0.977 |
| H10 | -0.711 | 2.468 | 2.905 |
| H11 | 1.673 | -0.007 | 2.574 |
| C12 | 0.397 | -0.266 | -1.829 |
| H13 | 0.871 | 0.952 | 3.829 |
| C14 | 0.847 | -0.916 | -2.978 |
| H15 | 2.417 | -1.081 | -4.414 |
| O16 | -3.700 | -0.171 | -0.833 |
| O17 | -1.496 | -2.188 | 2.612 |
| O18 | -0.831 | -0.668 | -1.375 |
| C19 | -0.960 | 1.748 | 2.139 |
| H20 | 3.821 | 0.669 | -3.353 |
| H21 | -1.297 | 1.072 | -0.369 |
| C22 | 2.410 | 1.042 | -1.784 |
| C23 | -1.663 | -1.456 | 1.674 |
| C24 | -1.331 | -0.009 | -0.231 |
| H25 | 0.847 | 1.223 | -0.328 |
| C26 | 1.176 | 0.713 | -1.222 |
| H27 | 0.436 | -0.750 | 3.577 |
| H28 | 0.249 | -1.047 | 0.818 |
| C29 | -0.326 | 0.574 | 2.089 |
| C30 | 0.724 | 0.177 | 3.080 |

Bonds of each atom but hydrogen, with their lengths:
C1: C4 1.394, C14 1.385, H15 1.080
C4: C1 1.394, H20 1.080, C22 1.385
C6: N9 1.381, O16 1.201, C24 1.530
C7: C23 1.528, C24 1.533, H28 1.091, C29 1.514
N9: H3 1.007, C6 1.381, C23 1.385
C12: C14 1.395, O18 1.370, C26 1.391
C14: C1 1.385, H2 1.081, C12 1.395
O16: C6 1.201
O17: C23 1.201
O18: C12 1.370, C24 1.412
C19: H5 1.081, H10 1.080, C29 1.335
C22: C4 1.385, H8 1.081, C26 1.395
C23: C7 1.528, N9 1.385, O17 1.201
C24: C6 1.530, C7 1.533, O18 1.412, H21 1.090
C26: C12 1.391, C22 1.395, H25 1.081
C29: C7 1.514, C19 1.335, C30 1.497
C30: H11 1.091, H13 1.088, H27 1.091, C29 1.497

Double bonds: C6=O16, O17=C23, C19=C29
Aromatic bonds: C1:C4, C1:C14, C4:C22, C12:C14, C12:C26, C22:C26

SMILES: C=C(C)[C@H]1C(=O)NC(=O)[C@@H]1Oc1ccccc1

Atoms in the order of the SMILES: C19, C29, C30, C7, C23, O17, N9, C6, O16, C24, O18, C12, C26, C22, C4, C1, C14


| atom | x (Å) | y (Å) | z (Å) |
| --- | --- | --- | --- |
| H1 | 0.674 | 1.659 | -0.114 |
| H2 | 1.277 | -1.764 | 0.800 |
| H3 | 1.145 | -1.088 | -0.707 |
| H4 | -1.082 | 1.576 | 0.154 |
| H5 | 0.045 | 0.068 | 1.732 |
| N6 | 1.151 | -0.905 | 0.288 |
| Cl7 | -1.568 | -1.191 | 0.561 |
| C8 | 0.007 | -0.193 | 0.679 |
| C9 | -0.207 | 1.026 | -0.196 |
| O10 | -0.321 | 0.671 | -1.555 |
| H11 | -1.120 | 0.141 | -1.641 |

Bonds of each atom but hydrogen, with their lengths:
N6: H2 1.008, H3 1.012, C8 1.403
Cl7: C8 1.868
C8: H5 1.086, N6 1.403, Cl7 1.868, C9 1.516
C9: H1 1.088, H4 1.091, C8 1.516, O10 1.409
O10: C9 1.409, H11 0.963

SMILES: N[C@H](Cl)CO

Atoms in the order of the SMILES: N6, C8, Cl7, C9, O10